Computed geometry and vibrations (gas phase, Å, at the energy minimum)

C[C@@H]1N[C@H]1S(C)(=O)=O, C4H9NO2S:

Vibrational wavenumbers, cm⁻¹: 70, 125, 181, 206, 209, 268, 311, 336, 384, 456, 517, 534, 745, 787, 814, 851, 971, 974, 1012, 1020, 1042, 1102, 1152, 1174, 1181, 1262, 1289, 1313, 1355, 1378, 1415, 1461, 1463, 1472, 1496, 1508, 3048, 3062, 3126, 3133, 3163, 3169, 3172, 3175, 3481
Zero-point energy: 361.1 kJ/mol
Entropy at 298.15 K (vibrations below 60 cm^-1 counted as 60): 384.1 J/(mol K)
Rotational constants (GHz): 3.430, 1.203, 1.129

17
C4H9NO2S
C 0.62 1.28 -0.12
H 1.80 1.93 -1.78
H 2.71 1.07 -0.53
H 2.18 2.73 -0.25
C 0.34 -0.17 -0.08
C 1.90 1.78 -0.71
H -0.79 -2.91 0.10
H -0.25 1.91 -0.22
O -1.58 -0.91 -1.67
H -2.48 -2.50 0.53
S -1.35 -0.65 -0.28
H -0.13 0.71 1.68
H 1.04 -0.89 -0.47
C -1.44 -2.18 0.59
H -1.15 -2.02 1.63
O -2.14 0.31 0.43
N 0.72 0.53 1.14

O=C(O)CCO/C=C/c1ccncc1, C10H11NO3:

Vibrational wavenumbers, cm⁻¹: 20, 31, 51, 67, 97, 130, 140, 207, 260, 294, 326, 384, 421, 435, 528, 538, 546, 637, 658, 674, 681, 750, 804, 830, 855, 877, 894, 911, 963, 979, 1002, 1006, 1012, 1092, 1101, 1109, 1115, 1171, 1199, 1228, 1244, 1262, 1282, 1298, 1319, 1336, 1361, 1375, 1397, 1446, 1455, 1476, 1526, 1533, 1597, 1646, 1694, 1815, 3038, 3072, 3085, 3120, 3169, 3171, 3189, 3194, 3197, 3209, 3769
Zero-point energy: 522.2 kJ/mol
Entropy at 298.15 K (vibrations below 60 cm^-1 counted as 60): 484.4 J/(mol K)
Rotational constants (GHz): 2.507, 0.206, 0.191

25
C10H11NO3
H -3.89 -0.81 -0.45
H -0.20 1.41 -1.68
C 2.11 0.47 -0.52
H -5.46 -2.06 2.38
O -1.64 0.49 -0.64
C 0.71 0.17 -0.21
C 4.44 -0.08 -0.30
H -1.54 -1.38 0.21
O -3.19 -1.94 2.36
H 4.21 2.57 -2.14
C -1.96 -0.40 0.41
C 3.88 1.73 -1.54
C -3.47 -0.45 0.49
O -5.26 -1.47 1.64
N 4.84 0.94 -1.05
H -3.88 0.54 0.67
C -3.91 -1.37 1.60
H 0.54 -0.55 0.58
H -1.53 -0.03 1.35
C 2.52 1.55 -1.30
H 5.22 -0.72 0.10
H 2.86 -1.21 0.61
H 1.82 2.25 -1.71
C -0.33 0.71 -0.87
C 3.11 -0.35 -0.00

O=C(O)CCO/C=C\c1ccncc1, C10H11NO3:

Vibrational wavenumbers, cm⁻¹: 14, 18, 41, 75, 84, 113, 183, 222, 270, 351, 373, 389, 407, 511, 518, 536, 579, 624, 667, 676, 740, 746, 767, 807, 827, 848, 884, 923, 940, 981, 996, 1004, 1008, 1044, 1088, 1094, 1114, 1160, 1186, 1224, 1243, 1246, 1263, 1289, 1318, 1354, 1367, 1411, 1435, 1442, 1457, 1460, 1511, 1532, 1592, 1645, 1704, 1816, 3057, 3065, 3118, 3128, 3167, 3169, 3178, 3189, 3198, 3243, 3768
Zero-point energy: 522.7 kJ/mol
Entropy at 298.15 K (vibrations below 60 cm^-1 counted as 60): 479.2 J/(mol K)
Rotational constants (GHz): 1.524, 0.292, 0.286

25
C10H11NO3
H -2.99 -2.33 0.98
H -2.08 -1.33 -0.96
H 0.98 -0.74 1.32
C -2.09 -2.12 1.54
O -0.29 2.39 -2.58
H 2.06 2.28 -0.42
H -2.83 -3.00 3.35
H -0.50 -0.19 -2.28
C -2.00 -2.50 2.87
C -0.26 -0.44 -1.25
H 2.78 0.21 -1.69
C 1.83 2.12 -1.47
C 0.54 2.81 -1.82
C -1.14 -1.07 -0.47
O 0.42 3.99 -1.18
H 1.41 0.46 -2.79
C 0.11 -1.24 1.72
C 1.78 0.64 -1.78
C 0.10 -1.66 3.05
O 0.96 -0.04 -0.83
H 2.62 2.59 -2.06
C -1.02 -1.47 0.93
N -0.92 -2.28 3.64
H -0.41 4.38 -1.48
H 0.97 -1.48 3.67

C#C[C@@H]1CC[C@]2(COc3ccccc3)CCN[C@@]12NC(C)=O, C18H22N2O2:

Vibrational wavenumbers, cm⁻¹: 24, 36, 46, 54, 68, 76, 87, 106, 122, 135, 169, 197, 206, 225, 239, 261, 281, 319, 372, 383, 393, 420, 432, 460, 466, 488, 516, 527, 550, 572, 609, 622, 624, 644, 649, 660, 686, 703, 718, 765, 788, 816, 832, 836, 858, 882, 899, 925, 930, 939, 956, 978, 985, 996, 998, 1003, 1008, 1014, 1024, 1044, 1055, 1061, 1074, 1078, 1102, 1110, 1128, 1170, 1177, 1194, 1195, 1206, 1222, 1245, 1256, 1266, 1277, 1280, 1282, 1297, 1310, 1314, 1331, 1355, 1359, 1369, 1376, 1401, 1421, 1467, 1477, 1491, 1495, 1499, 1504, 1517, 1524, 1531, 1538, 1546, 1636, 1653, 1740, 2174, 3036, 3041, 3052, 3053, 3075, 3081, 3084, 3086, 3103, 3115, 3128, 3130, 3137, 3159, 3183, 3190, 3203, 3211, 3220, 3462, 3528, 3637
Zero-point energy: 976.3 kJ/mol
Entropy at 298.15 K (vibrations below 60 cm^-1 counted as 60): 619.2 J/(mol K)
Rotational constants (GHz): 0.717, 0.144, 0.138

44
C18H22N2O2
C 1.02 -0.04 -0.39
H -4.76 0.14 3.54
N -0.20 0.96 1.91
H 5.14 -2.99 -3.06
H -0.44 2.13 -0.57
H -4.03 4.13 0.27
H 1.24 -0.33 2.76
H 6.40 -0.85 -3.09
H 2.88 -3.09 -2.04
H -2.07 -1.47 -0.79
C -3.28 3.40 0.09
H 5.38 1.17 -2.08
C -0.34 -0.51 0.14
H -0.40 -0.60 3.36
C -2.40 2.60 -0.09
C -3.10 0.70 2.34
C 2.87 -1.02 -1.50
H 3.15 1.08 -1.07
C -1.73 0.60 -1.49
H -2.91 -0.47 0.71
H -0.69 -1.32 -1.85
H 0.91 0.73 -1.16
H 1.63 0.36 0.41
C 4.84 0.23 -2.08
C 3.44 -2.16 -2.06
C -1.24 -0.82 -1.05
H -5.18 0.91 2.00
C -0.07 -1.41 1.35
C 0.19 -0.36 2.47
C 4.70 -2.10 -2.63
C -4.51 0.19 2.48
C -1.36 1.60 -0.33
H -2.81 0.61 -1.65
C -1.08 0.64 0.83
H -0.94 -2.02 1.59
H -4.66 -0.79 2.02
O 1.63 -1.19 -0.96
H 0.78 -2.07 1.19
H -1.27 0.92 -2.42
C 5.41 -0.90 -2.64
O -2.65 1.55 3.10
C 3.57 0.18 -1.51
N -2.39 0.14 1.32
H -0.68 1.52 2.61